Computed positions (Å), relaxed molecules. Atoms in no particular order

atom x y z
H1 -0.598 -2.821 0.594
C2 0.054 1.325 -1.387
C3 1.766 1.193 2.080
H4 1.898 2.047 -0.436
H5 -0.112 0.441 1.236
H6 0.218 -1.123 -0.854
H7 -2.407 -3.169 0.729
H8 -0.369 2.293 -1.655
H9 -2.858 -1.422 -0.956
C10 -1.854 -1.659 -0.630
C11 0.782 0.998 0.988
F12 1.179 1.804 3.145
O13 -1.045 0.481 -1.087
C14 -1.608 -2.598 0.278
H15 0.590 0.953 -2.263
C16 -0.765 -0.861 -1.252
F17 2.213 -0.014 2.531
H18 2.632 1.783 1.785
F19 -0.708 -1.138 -2.616
C20 0.992 1.484 -0.231

Bonds of each atom but hydrogen, with their lengths:
C2: H8 1.090, O13 1.418, H15 1.092, C20 1.497
C3: C11 1.483, F12 1.361, F17 1.364, H18 1.089
C10: H9 1.082, C14 1.329, C16 1.486
C11: C3 1.483, H5 1.082, C20 1.329
F12: C3 1.361
O13: C2 1.418, C16 1.381
C14: H1 1.082, H7 1.081, C10 1.329
C16: H6 1.092, C10 1.486, O13 1.381, F19 1.393
F17: C3 1.364
F19: C16 1.393
C20: C2 1.497, H4 1.086, C11 1.329

Double bonds: C10=C14, C11=C20

SMILES: C=C[C@@H](F)OC/C=C/C(F)F

Atoms in the order of the SMILES: C14, C10, C16, F19, O13, C2, C20, C11, C3, F12, F17

atom x y z
H1 1.996 -2.575 0.013
C2 -0.493 2.429 -0.893
H3 -1.821 -2.142 1.271
H4 -1.002 2.704 -1.816
C5 0.981 -1.057 -1.099
H6 0.067 3.298 -0.540
H7 1.925 -0.678 -1.484
H8 -0.170 1.418 1.522
H9 -0.715 3.110 1.623
C10 -1.017 2.092 1.364
H11 0.227 -3.197 1.540
N12 0.131 0.095 -0.902
H13 0.551 -1.713 -1.861
C14 1.202 -1.845 0.185
C15 0.519 1.342 -1.234
O16 -1.047 -1.661 0.971
H17 -0.737 -0.015 -0.403
O18 -1.483 2.037 0.029
O19 1.567 1.625 -1.790
H20 -0.360 -3.281 -0.129
C21 -0.020 -2.602 0.659
H22 -1.839 1.784 2.003
H23 1.542 -1.172 0.975

Bonds of each atom but hydrogen, with their lengths:
C2: H4 1.089, H6 1.092, C15 1.524, O18 1.408
C5: H7 1.088, N12 1.445, H13 1.094, C14 1.523
C10: H8 1.094, H9 1.093, O18 1.415, H22 1.086
N12: C5 1.445, C15 1.348, H17 1.007
C14: H1 1.092, C5 1.523, C21 1.514, H23 1.092
C15: C2 1.524, N12 1.348, O19 1.220
O16: H3 0.959, C21 1.427
O18: C2 1.408, C10 1.415
O19: C15 1.220
C21: H11 1.091, C14 1.514, O16 1.427, H20 1.094

Double bond: C15=O19

SMILES: COCC(=O)NCCCO

Atoms in the order of the SMILES: C10, O18, C2, C15, O19, N12, C5, C14, C21, O16

atom x y z
C1 -1.396 -1.200 -0.797
H2 2.436 0.790 -1.197
C3 1.290 1.320 0.602
C4 -0.278 -0.440 1.331
H5 -1.535 0.850 -0.598
H6 2.164 1.754 1.079
C7 0.359 0.705 1.579
C8 1.645 0.448 -0.543
C9 1.015 -0.702 -0.783
Br10 0.395 2.964 -0.126
H11 0.041 -2.268 0.280
H12 0.196 1.238 2.507
O13 -1.821 -2.210 -1.319
H14 -0.962 -0.843 2.067
N15 -1.986 0.013 -0.925
H16 1.294 -1.305 -1.637
C17 -0.116 -1.211 0.060
H18 -2.741 0.095 -1.582

Bonds of each atom but hydrogen, with their lengths:
C1: O13 1.214, N15 1.355, C17 1.540
C3: H6 1.086, C7 1.483, C8 1.482, Br10 2.008
C4: C7 1.334, H14 1.083, C17 1.495
C7: C3 1.483, C4 1.334, H12 1.083
C8: H2 1.082, C3 1.482, C9 1.333
C9: C8 1.333, H16 1.082, C17 1.500
Br10: C3 2.008
O13: C1 1.214
N15: C1 1.355, H5 1.005, H18 1.004
C17: C1 1.540, C4 1.495, C9 1.500, H11 1.091

Double bonds: C1=O13, C4=C7, C8=C9

SMILES: NC(=O)[C@H]1C=C[C@@H](Br)C=C1

Atoms in the order of the SMILES: N15, C1, O13, C17, C9, C8, C3, Br10, C7, C4